Computed positions (Å) and forces (eV/Å, ±0.009), one bond to hydrogen stretched or pressed. Atoms in the order of the SMILES, hydrogens last

molecule	bond	relaxed length (Å)	length (Å)	force on H, away from its neighbour (eV/Å)	energy above the relaxed shape (eV)
N#CC[C@@H]1C(=O)OC[C@H]1CF	C10–H19	1.088	0.958	6.424	0.367

## N#CC[C@@H]1C(=O)OC[C@H]1CF

19
positions, forces
N 1.962 -1.718 2.239 -0.003 -0.036 0.013
C 1.752 -0.687 1.759 -0.022 0.037 -0.028
C 1.436 0.594 1.129 -0.009 -0.023 0.021
C 0.622 0.413 -0.146 -0.021 -0.004 -0.010
C 0.343 1.768 -0.775 -0.007 0.016 -0.006
O 1.068 2.719 -0.789 0.005 -0.002 -0.002
O -0.889 1.773 -1.325 0.007 0.004 0.008
C -1.521 0.496 -1.149 -0.022 -0.016 0.014
C -0.772 -0.192 -0.006 -0.038 0.034 -0.061
C -0.833 -1.702 -0.093 -3.155 2.713 -4.569
F -0.256 -2.115 -1.286 0.028 -0.021 -0.110
H 0.885 1.204 1.845 0.000 0.003 -0.004
H 2.359 1.122 0.898 0.020 0.011 -0.006
H 1.195 -0.166 -0.875 0.011 0.000 -0.003
H -2.571 0.675 -0.933 0.017 0.003 0.000
H -1.427 -0.070 -2.075 0.003 0.005 0.003
H -1.205 0.111 0.951 -0.009 0.010 0.014
H -1.865 -2.051 -0.089 -0.061 0.052 -0.056
H -0.351 -2.116 0.624 3.258 -2.784 4.786